Calculated enthalpies of isomers (gas phase, 298.15 K)

**C7H9FS (±0.4 kcal/mol)**

isomer: ΔH relative to the lowest isomer listed (kcal/mol)
C[C@H](F)Cc1cccs1: 0.0
CCc1ccc(CF)s1: 4.6
CC(C)c1ccc(F)s1: 8.6
CS[C@@H]1C=C[C@@H](F)C=C1: 21.1
FC/C=C/C=C/C=C/S: 34.7
C=CC(C=C)S/C=C/F: 48.3

**C14H14O (±0.2 kcal/mol)**

C#CC/C=C/C(=C)c1ccc(OC)cc1: 0.0
C#CC/C=C\C(=C)c1ccc(OC)cc1: 2.6

**C13H24N2O (±0.3 kcal/mol)**

C1CC[C@H]2COC[C@@H]3CCN[C@H]3N[C@H]2CC1: 0.0
C1CC[C@H]2COC[C@H]3CCN[C@@H]3N[C@H]2CC1: 2.2
C1CC[C@H]2COC[C@H]3CCN[C@H]3N[C@@H]2CC1: 2.9
C1CC[C@H]2COC[C@H]3CCN[C@H]3N[C@H]2CC1: 4.9

**C11H25NSi (±0.2 kcal/mol)**

CC[C@H]1CC[C@H]([Si](C)(C)CC)NC1: 0.0
CC[C@H]1CC[C@@H]([Si](C)(C)CC)NC1: 2.0

**C10H12FOP (±0.6 kcal/mol)**

CP(C)CC(=O)c1ccc(F)cc1: 0.0
CC(=O)C[P@H]Cc1ccc(F)cc1: 4.6

**C10H11FO2S (±0.6 kcal/mol)**

CC(=O)O[C@H](S)Cc1ccc(F)cc1: 0.0
O=C(Cc1ccc(F)cc1)C[C@H](O)S: 11.6
CS[C@H](O)C(=O)Cc1ccc(F)cc1: 12.6
CSCC(=O)[C@H](O)c1ccc(F)cc1: 14.3
C=C[C@H](OC(=O)CCF)c1cccs1: 24.9

**C13H15N (±0.6 kcal/mol)**

CCc1ccc(-c2ccc(C)cc2)[nH]1: 0.0
CCc1ccc(Cc2ccccc2)[nH]1: 4.3
N#CCCc1cccc(C2CCC2)c1: 24.0

**C14H25BN2O4 (±0.9 kcal/mol)**

COCCOB(O)c1cc(O)c(C)c(N(N)C(C)(C)C)c1: 0.0
C#C[C@]12CC[C@H](B(O)O)[C@@H]1N(C)CC[C@H](N)[C@]2(C)C(O)O: 9.7